**Calculated proton affinities (gas phase, 298.15 K, ±0.6 kcal/mol)**

CC1CCCC(Cc2[nH]nc(N=Nc3ccccc3)c2S)C1

ion formed: atom; proton affinity (kcal/mol)
CC1CCCC(Cc2[nH][nH+]c(N=Nc3ccccc3)c2S)C1: N; 222.3

CC1CCCC(NN)C1

CC1CCCC([NH2+]N)C1: N; 223.5
CC1CCCC(N[NH3+])C1: N; 216.0